Molecules relaxed and distorted: calculated positions (Å); atoms in the order of the SMILES, hydrogens last

CS[C@@H](CO)CCF

69.5 kcal/mol higher:
C1: at (0.532, 2.620, -0.846)
S2: at (1.174, 1.072, -1.114)
C3: at (0.131, 0.119, 0.114)
C4: at (-1.087, 0.083, -0.235)
O5: at (-1.389, -0.706, -1.529)
C6: at (0.862, -1.240, 0.299)
C7: at (0.179, -2.107, 1.234)
F8: at (-0.152, -1.494, 2.419)
H9: at (1.228, 3.361, -1.479)
H10: at (0.701, 3.083, 0.148)
H11: at (-0.697, 2.831, -0.982)
H12: at (0.323, 0.738, 1.078)
H13: at (-1.852, -0.475, 0.434)
H14: at (-1.688, 0.968, -0.340)
H15: at (-0.649, -0.267, -2.085)
H16: at (1.868, -0.903, 0.595)
H17: at (0.937, -1.662, -0.690)
H18: at (-0.824, -2.431, 0.903)
H19: at (0.762, -3.119, 1.441)

Relaxed:
C1: at (0.542, 2.717, -0.794)
S2: at (1.153, 1.045, -1.068)
C3: at (0.185, 0.131, 0.169)
C4: at (-1.266, -0.001, -0.270)
O5: at (-1.400, -0.755, -1.458)
C6: at (0.882, -1.216, 0.359)
C7: at (0.124, -2.155, 1.265)
F8: at (-0.122, -1.536, 2.489)
H9: at (1.085, 3.364, -1.479)
H10: at (0.744, 3.031, 0.227)
H11: at (-0.522, 2.800, -1.006)
H12: at (0.222, 0.694, 1.104)
H13: at (-1.839, -0.522, 0.496)
H14: at (-1.708, 0.993, -0.383)
H15: at (-0.824, -0.339, -2.109)
H16: at (1.881, -1.043, 0.759)
H17: at (0.995, -1.714, -0.607)
H18: at (-0.837, -2.438, 0.842)
H19: at (0.705, -3.055, 1.466)

C[Si](C)(C)c1ccc(C(F)F)o1

Relaxed:
C1: at (-2.214, -0.795, 1.122)
Si2: at (-0.796, -1.247, 0.001)
C3: at (-1.407, -1.915, -1.628)
C4: at (0.332, -2.460, 0.855)
C5: at (0.172, 0.302, -0.393)
C6: at (0.433, 0.977, -1.551)
C7: at (1.221, 2.122, -1.215)
C8: at (1.383, 2.064, 0.128)
C9: at (2.085, 2.943, 1.096)
F10: at (2.827, 3.849, 0.417)
F11: at (1.193, 3.636, 1.855)
O12: at (0.769, 0.977, 0.651)
H13: at (-1.849, -0.333, 2.040)
H14: at (-2.890, -0.090, 0.638)
H15: at (-2.789, -1.681, 1.398)
H16: at (-0.576, -2.170, -2.287)
H17: at (-1.997, -2.818, -1.470)
H18: at (-2.039, -1.189, -2.141)
H19: at (-0.210, -3.363, 1.138)
H20: at (1.160, -2.750, 0.208)
H21: at (0.751, -2.021, 1.761)
H22: at (0.098, 0.688, -2.532)
H23: at (1.612, 2.879, -1.869)
H24: at (2.734, 2.395, 1.777)

3.6 kcal/mol higher:
C1: at (-2.214, -0.795, 1.122)
Si2: at (-0.796, -1.247, 0.001)
C3: at (-1.407, -1.915, -1.628)
C4: at (0.332, -2.460, 0.855)
C5: at (0.172, 0.302, -0.393)
C6: at (0.433, 0.977, -1.551)
C7: at (1.221, 2.122, -1.215)
C8: at (1.383, 2.064, 0.128)
C9: at (2.085, 2.943, 1.096)
F10: at (2.827, 3.849, 0.417)
F11: at (1.193, 3.636, 1.855)
O12: at (0.769, 0.977, 0.651)
H13: at (-1.849, -0.333, 2.040)
H14: at (-2.890, -0.090, 0.638)
H15: at (-2.846, -1.769, 1.426)
H16: at (-0.576, -2.170, -2.287)
H17: at (-1.997, -2.818, -1.470)
H18: at (-2.039, -1.189, -2.141)
H19: at (-0.210, -3.363, 1.138)
H20: at (1.160, -2.750, 0.208)
H21: at (0.751, -2.021, 1.761)
H22: at (0.098, 0.688, -2.532)
H23: at (1.612, 2.879, -1.869)
H24: at (2.734, 2.395, 1.777)

[N-]=[N+]=NC(=O)[C@@H]1CCC[C@@H]([N+](=O)[O-])C1

Relaxed:
N1: at (4.964, -1.186, -1.709)
N2: at (4.008, -1.074, -1.131)
N3: at (2.979, -1.019, -0.423)
C4: at (2.052, -0.051, -0.912)
O5: at (2.257, 0.630, -1.887)
C6: at (0.803, -0.023, -0.071)
C7: at (0.007, -1.318, -0.283)
C8: at (-1.296, -1.278, 0.507)
C9: at (-2.143, -0.078, 0.104)
C10: at (-1.377, 1.226, 0.280)
N11: at (-1.245, 1.511, 1.765)
O12: at (-0.134, 1.713, 2.231)
O13: at (-2.283, 1.531, 2.407)
C14: at (-0.027, 1.211, -0.410)
H15: at (1.118, 0.017, 0.973)
H16: at (0.613, -2.173, 0.012)
H17: at (-0.217, -1.427, -1.349)
H18: at (-1.861, -2.195, 0.343)
H19: at (-1.074, -1.232, 1.577)
H20: at (-2.405, -0.153, -0.954)
H21: at (-3.069, -0.033, 0.672)
H22: at (-1.978, 2.064, -0.073)
H23: at (-0.220, 1.220, -1.485)
H24: at (0.529, 2.117, -0.180)

8.0 kcal/mol higher:
N1: at (4.990, -1.208, -1.717)
N2: at (4.039, -1.056, -1.113)
N3: at (2.965, -0.977, -0.385)
C4: at (2.085, -0.034, -0.910)
O5: at (2.296, 0.623, -1.883)
C6: at (0.810, -0.004, -0.086)
C7: at (-0.003, -1.309, -0.242)
C8: at (-1.275, -1.280, 0.517)
C9: at (-2.150, -0.097, 0.099)
C10: at (-1.404, 1.226, 0.295)
N11: at (-1.256, 1.473, 1.760)
O12: at (-0.134, 1.736, 2.208)
O13: at (-2.281, 1.530, 2.388)
C14: at (-0.012, 1.212, -0.427)
H15: at (1.089, 0.049, 0.969)
H16: at (0.626, -2.144, 0.021)
H17: at (-0.228, -1.424, -1.357)
H18: at (-1.856, -2.214, 0.370)
H19: at (-1.058, -1.245, 1.577)
H20: at (-2.374, -0.159, -0.983)
H21: at (-3.096, -0.028, 0.693)
H22: at (-1.962, 2.032, -0.086)
H23: at (-0.210, 1.205, -1.482)
H24: at (0.507, 2.107, -0.180)